Geometry, calculated (gas phase, Å, at the energy minimum):

COC(=O)[C@@H]1C[C@H](F)C(=O)O1, C6H7FO4

Rotational constants (GHz): 1.802, 0.874, 0.818

18
C6H7FO4
C -1.5666 2.4105 -0.2354
O -1.2496 1.0410 0.0569
C -0.1699 0.8793 0.8079
O 0.5061 1.7667 1.2621
C 0.1810 -0.5788 1.0569
C 1.5029 -0.9529 0.3749
C 1.0273 -1.4303 -0.9728
F 0.8669 -0.3526 -1.8305
C -0.3697 -1.9827 -0.6694
O -1.0213 -2.7292 -1.3298
O -0.7860 -1.4826 0.5227
H -1.7515 2.9554 0.6859
H -0.7428 2.8737 -0.7710
H -2.4570 2.3740 -0.8507
H 0.2125 -0.7233 2.1332
H 1.9681 -1.7781 0.9116
H 2.1978 -0.1211 0.3127
H 1.6518 -2.1688 -1.4650

COC(=O)N1CC[C@@H](CO)CC1=O, C8H13NO4

Rotational constants (GHz): 2.051, 0.408, 0.353

26
C8H13NO4
C -3.7024 -2.4001 -1.0206
O -2.5002 -1.6257 -1.0737
C -2.0276 -1.2801 0.1170
O -2.4823 -1.6499 1.1720
N -0.8719 -0.4956 0.0315
C -0.1284 -0.3823 1.2996
C 1.3171 -0.0013 1.0727
C 1.4038 1.2662 0.2427
C 2.8316 1.7209 0.0328
O 3.3871 2.0217 1.3039
C 0.7301 1.0110 -1.0968
C -0.6592 0.4136 -1.0173
O -1.5009 0.6864 -1.8381
H -3.5218 -3.3483 -0.5216
H -4.4778 -1.8559 -0.4886
H -3.9842 -2.5557 -2.0550
H -0.2086 -1.3411 1.8020
H -0.6176 0.3561 1.9387
H 1.7994 0.1404 2.0384
H 1.8396 -0.8104 0.5535
H 0.8741 2.0666 0.7690
H 2.8476 2.6007 -0.6174
H 3.3974 0.9217 -0.4599
H 4.2851 2.3311 1.1806
H 1.3299 0.2954 -1.6699
H 0.6400 1.9147 -1.6958